# Computed vibrations (gas phase, harmonic)

## C=CO[C@H](/C=C\c1ccncc1)C(=C)C, C13H15NO

Harmonic vibrations (cm^-1): 26, 40, 53, 68, 99, 141, 154, 172, 178, 229, 249, 311, 356, 377, 389, 434, 466, 512, 560, 579, 614, 668, 683, 705, 727, 744, 771, 815, 834, 859, 897, 913, 930, 960, 983, 986, 988, 1002, 1006, 1008, 1016, 1052, 1069, 1092, 1100, 1112, 1216, 1226, 1236, 1244, 1275, 1283, 1330, 1357, 1361, 1392, 1413, 1432, 1444, 1445, 1448, 1487, 1499, 1530, 1595, 1643, 1677, 1695, 1714, 3026, 3039, 3085, 3132, 3150, 3153, 3171, 3174, 3174, 3178, 3192, 3202, 3204, 3246, 3272
Zero-point energy: 653.6 kJ/mol
Entropy at 298.15 K (vibrations below 60 cm^-1 counted as 60): 507.6 J/(mol K)
Rotational constants (GHz): 1.028, 0.376, 0.326

## C=CO[C@H](/C=C\c1ccncc1)C(C)(C)C, C14H19NO

Harmonic vibrations (cm^-1): 31, 48, 60, 84, 90, 141, 166, 179, 213, 239, 258, 260, 280, 288, 314, 338, 371, 384, 406, 429, 469, 483, 538, 573, 599, 670, 684, 711, 743, 762, 804, 812, 830, 857, 886, 939, 954, 957, 964, 970, 982, 992, 1004, 1005, 1009, 1024, 1047, 1066, 1087, 1090, 1110, 1211, 1224, 1236, 1243, 1245, 1267, 1287, 1290, 1343, 1345, 1361, 1365, 1400, 1401, 1429, 1432, 1446, 1448, 1485, 1493, 1496, 1510, 1512, 1528, 1531, 1596, 1643, 1678, 1696, 3029, 3031, 3035, 3060, 3100, 3104, 3107, 3119, 3124, 3133, 3144, 3165, 3171, 3173, 3184, 3191, 3202, 3211, 3282
Zero-point energy: 789.0 kJ/mol
Entropy at 298.15 K (vibrations below 60 cm^-1 counted as 60): 531.5 J/(mol K)
Rotational constants (GHz): 0.813, 0.352, 0.304

## C=CO[C@H](/C=C/c1ccncc1)N(C)C, C12H16N2O

Harmonic vibrations (cm^-1): 21, 49, 72, 77, 94, 115, 158, 197, 221, 228, 241, 252, 273, 313, 340, 384, 411, 482, 520, 528, 576, 611, 677, 703, 715, 749, 802, 838, 847, 863, 881, 905, 940, 978, 988, 996, 999, 1004, 1008, 1061, 1074, 1090, 1108, 1122, 1124, 1192, 1220, 1226, 1233, 1243, 1266, 1302, 1330, 1338, 1349, 1369, 1375, 1404, 1443, 1445, 1449, 1473, 1489, 1503, 1513, 1529, 1531, 1601, 1645, 1675, 1715, 2993, 2999, 3024, 3084, 3091, 3124, 3135, 3170, 3171, 3174, 3175, 3176, 3192, 3195, 3200, 3270
Zero-point energy: 685.9 kJ/mol
Entropy at 298.15 K (vibrations below 60 cm^-1 counted as 60): 514.4 J/(mol K)
Rotational constants (GHz): 1.163, 0.293, 0.253